## Conformers, calculated (isolated molecules, atoms numbered as in the SMILES, hydrogens last, ±0.004 eV)

### O=[N+]([O-])[C@H]1CCSCC[C@@H]1NCCOc1cccc(C(F)(F)F)c1

conformer,shape,ΔE (eV)
1,O1-N2-C4-C5 110°; C9-C10-N11-C12 61°; C10-N11-C12-C13 161°; N11-C12-C13-O14 -54°; C12-C13-O14-C15 -68°; hydrogen bond N11-H···O3 2.14 Å,0.000
2,O1-N2-C4-C5 -45°; C9-C10-N11-C12 139°; C10-N11-C12-C13 -90°; N11-C12-C13-O14 65°; C12-C13-O14-C15 -171°,0.002
3,O1-N2-C4-C5 -65°; C9-C10-N11-C12 60°; C10-N11-C12-C13 153°; N11-C12-C13-O14 -57°; C12-C13-O14-C15 -59°; hydrogen bond N11-H···O1 2.16 Å,0.012
4,O1-N2-C4-C5 -52°; C9-C10-N11-C12 -64°; C10-N11-C12-C13 -153°; N11-C12-C13-O14 -171°; C12-C13-O14-C15 -76°,0.012
5,O1-N2-C4-C5 -70°; C9-C10-N11-C12 63°; C10-N11-C12-C13 48°; N11-C12-C13-O14 53°; C12-C13-O14-C15 -167°; hydrogen bond N11-H···O1 2.11 Å,0.016

### O=[N+]([O-])[C@H]1CCSN1

conformer,shape,ΔE (eV)
1,O1-N2-C4-C5 -82°,0.000
2,O1-N2-C4-C5 -104°,0.053
3,O1-N2-C4-C5 171°,0.064